## Heats of reaction, computed (gas phase, 298.15 K, from a machine-learned potential, ±0.7 kcal/mol)

reaction	type	heat of reaction (kcal/mol)
O=CCC(=O)OC[N+](=O)[O-] + water (O) = O=CCC(=O)O + O=[N+]([O-])CO	hydrolysis of the C(=O)-O bond	-0.3
O=CCC(=O)OC[N+](=O)[O-] + chlorine (ClCl) = O=CC(Cl)C(=O)OC[N+](=O)[O-] + hydrogen chloride (Cl)	chlorination of a saturated carbon	-22.4
CC(C)(C)c1cccc(OCBr)c1 + chlorine (ClCl) = CC(C)(C)c1cc(Cl)cc(OCBr)c1 + hydrogen chloride (Cl)	chlorination of the aromatic ring	-29.4
CC(C)(C)c1cccc(OCBr)c1 + ammonia (N) = CC(C)(C)c1cccc(OCN)c1 + hydrogen bromide (Br)	exchange of bromine for amino	-0.3